# Geometry (computed, isolated molecules, Å, at the energy minimum)

## O[C@@H](Cc1cccs1)[C@H](O)c1ccncc1, C12H13NO2S

Rotational constants (GHz): 0.957, 0.250, 0.224

29
C12H13NO2S
O -0.280 2.435 0.560
C -0.328 1.127 0.008
C 0.628 0.170 0.720
C 2.049 0.634 0.651
C 2.977 0.384 -0.323
C 4.222 1.033 -0.091
C 4.220 1.772 1.056
S 2.711 1.672 1.860
C -1.795 0.714 0.160
O -2.179 0.783 1.516
C -2.037 -0.676 -0.357
C -2.294 -1.741 0.496
C -2.465 -3.009 -0.050
N -2.396 -3.278 -1.355
C -2.156 -2.244 -2.166
C -1.976 -0.940 -1.723
H 0.640 2.705 0.639
H -0.078 1.158 -1.058
H 0.557 -0.809 0.245
H 0.305 0.058 1.755
H 2.775 -0.255 -1.170
H 5.079 0.949 -0.741
H 5.022 2.353 1.477
H -2.386 1.420 -0.434
H -1.873 1.640 1.830
H -2.364 -1.582 1.561
H -2.669 -3.853 0.597
H -2.110 -2.470 -3.224
H -1.798 -0.148 -2.438

## O[C@H](Cc1ccncc1)[C@H](O)c1ccc(F)cc1, C14H14FNO2

Rotational constants (GHz): 0.626, 0.283, 0.216

32
C14H14FNO2
O 1.496 1.202 2.366
C 1.389 0.297 1.282
C 1.462 1.094 -0.015
C 0.264 1.952 -0.320
C -0.471 1.758 -1.486
C -1.575 2.562 -1.745
N -1.992 3.534 -0.932
C -1.276 3.724 0.181
C -0.157 2.978 0.527
C 0.122 -0.537 1.434
O 0.259 -1.142 2.722
C -0.037 -1.564 0.345
C -1.077 -1.462 -0.576
C -1.216 -2.389 -1.604
C -0.299 -3.419 -1.686
F -0.424 -4.322 -2.671
C 0.738 -3.563 -0.780
C 0.862 -2.627 0.238
H 1.306 0.694 3.161
H 2.238 -0.398 1.296
H 1.621 0.398 -0.839
H 2.352 1.722 0.058
H -0.191 0.984 -2.189
H -2.152 2.418 -2.650
H -1.617 4.519 0.832
H 0.375 3.181 1.445
H -0.739 0.138 1.429
H -0.538 -1.641 2.908
H -1.783 -0.647 -0.494
H -2.017 -2.323 -2.325
H 1.423 -4.392 -0.878
H 1.655 -2.731 0.966

## O[C@H](Cc1ccncc1)[C@H](O)c1ccncc1, C13H14N2O2

Rotational constants (GHz): 0.711, 0.356, 0.268

31
C13H14N2O2
O 0.538 1.300 -2.565
C 0.290 0.133 -1.805
C -1.145 0.190 -1.295
C -1.418 1.212 -0.224
C -1.912 0.822 1.018
C -2.156 1.782 1.993
N -1.941 3.087 1.819
C -1.475 3.457 0.621
C -1.205 2.576 -0.418
C 1.341 0.007 -0.707
O 2.583 0.017 -1.412
C 1.175 -1.247 0.109
C 1.368 -2.505 -0.458
C 1.176 -3.632 0.331
N 0.821 -3.589 1.619
C 0.653 -2.379 2.156
C 0.818 -1.192 1.451
H 1.482 1.305 -2.756
H 0.384 -0.753 -2.445
H -1.418 -0.798 -0.922
H -1.774 0.392 -2.164
H -2.106 -0.222 1.228
H -2.541 1.487 2.961
H -1.311 4.519 0.487
H -0.826 2.943 -1.360
H 1.271 0.883 -0.055
H 3.299 0.030 -0.773
H 1.672 -2.607 -1.490
H 1.316 -4.620 -0.089
H 0.377 -2.357 3.202
H 0.664 -0.241 1.943

## O[C@@H](COC(F)(F)F)[C@H](O)Cl, C4H6ClF3O3

Rotational constants (GHz): 1.437, 0.567, 0.504

17
C4H6ClF3O3
O -0.854 0.630 1.887
C -0.620 1.056 0.566
C 0.733 0.601 0.060
O 0.689 -0.835 -0.091
C 1.870 -1.417 -0.362
F 2.749 -1.256 0.628
F 2.433 -0.927 -1.467
F 1.660 -2.709 -0.532
C -1.810 0.636 -0.300
O -2.064 -0.720 -0.262
Cl -1.555 1.227 -1.986
H -1.123 -0.294 1.851
H -0.593 2.146 0.587
H 1.488 0.860 0.799
H 0.966 1.052 -0.902
H -2.705 1.136 0.054
H -1.263 -1.186 -0.530